Calculated conformers (gas phase, atoms numbered as in the SMILES, hydrogens last, ±0.1 kcal/mol)

Cc1ccc(COS(=O)(=O)O)cc1

conformer: shape | energy above the lowest (kcal/mol)
- 1: C4-C5-C6-O7 72°; C5-C6-O7-S8 68°; C6-O7-S8-O9 31°; O7-S8-O11-H21 75° | 0.00
- 2: C4-C5-C6-O7 103°; C5-C6-O7-S8 -75°; C6-O7-S8-O9 -29°; O7-S8-O11-H21 80° | 1.21
- 3: C4-C5-C6-O7 106°; C5-C6-O7-S8 177°; C6-O7-S8-O9 -40°; O7-S8-O11-H21 84° | 1.50
- 4: C4-C5-C6-O7 94°; C5-C6-O7-S8 111°; C6-O7-S8-O9 -173°; O7-S8-O11-H21 82° | 1.81
- 5: C4-C5-C6-O7 93°; C5-C6-O7-S8 111°; C6-O7-S8-O9 -173°; O7-S8-O11-H21 81° | 1.83

N#Cc1ccc(COS(=O)(=O)O)cc1

- 1: C5-C6-C7-O8 76°; C6-C7-O8-S9 75°; C7-O8-S9-O10 163°; O8-S9-O12-H19 -85° | 0.00
- 2: C5-C6-C7-O8 109°; C6-C7-O8-S9 -69°; C7-O8-S9-O10 -163°; O8-S9-O12-H19 -84° | 0.25
- 3: C5-C6-C7-O8 61°; C6-C7-O8-S9 -177°; C7-O8-S9-O10 174°; O8-S9-O12-H19 -85° | 0.48
- 4: C5-C6-C7-O8 -85°; C6-C7-O8-S9 110°; C7-O8-S9-O10 -173°; O8-S9-O12-H19 83° | 0.56